**Enthalpies of isomers (computed, gas phase, 298.15 K)**

**C8H9NO (±1.9 kJ/mol)**

isomer: relative enthalpy (kJ/mol)
- C=C(C)c1cc[nH]c(=O)c1: 0.0
- Oc1cc(C2CC2)ccn1: 35.6
- C=Cc1ccc(CO)nc1: 49.5
- NC(=O)[C@H]1[C@@H]2C=CC=C[C@@H]21: 54.2
- C/N=C/Oc1ccccc1: 58.0

**C9H18O2S (±2 kJ/mol)**

- CC[C@H]1CC[C@H](S(C)(=O)=O)CC1: 0.0
- CC(C)[C@@H]1CC[C@H](S(C)(=O)=O)C1: 12.8
- C[S@@](=O)[C@H]1CC[C@H](CCO)CC1: 76.0
- CC(C)(C)[C@@H]1CC[C@H]1S(C)(=O)=O: 80.3

**C6H11NO2Si (±1.9 kJ/mol)**

- C#CCCO[SiH2]NC(C)=O: 0.0
- C#CC[SiH2]OCNC(C)=O: 67.4

**C10H11Br (±0.9 kJ/mol)**

- Cc1ccc(C/C=C\Br)cc1: 0.0
- Cc1ccc(C/C=C/Br)cc1: 1.6

**C18H28N2OSi (±1.3 kJ/mol)**

- C[Si](C)(C)[C@@]12CCNC[C@@H]1O[C@H](/C=C\c1ccccc1)NC2: 0.0
- C[Si](C)(C)[C@@]12CCNC[C@@H]1O[C@H](/C=C/c1ccccc1)NC2: 2.9
- C[Si](C)(C)[C@@]12CCNC[C@H]1O[C@@H](/C=C\c1ccccc1)NC2: 16.9
- C[Si](C)(C)[C@@]12CCNC[C@@H]1O[C@@H](/C=C\c1ccccc1)NC2: 20.5

**C14H19BrN4O (±4 kJ/mol)**

- CN1CCC[C@@](Br)(NC(=O)c2ccnc3c2NCC3)C1: 0.0
- O=C(Nc1cccnc1Br)N[C@@H]1CCCN[C@@H]2CC[C@@H]21: 53.7

**C7H9ClF4O (±1 kJ/mol)**

- O[C@@H]1CCC[C@@H](Cl)[C@@]1(F)C(F)(F)F: 0.0
- O[C@@H]1CCC[C@@H](Cl)[C@]1(F)C(F)(F)F: 1.2
- O[C@@H]1CCC[C@H](Cl)[C@]1(F)C(F)(F)F: 8.8
- O[C@@H]1CCC[C@H](Cl)[C@@]1(F)C(F)(F)F: 10.3

**C4H5F3OSi (±1.7 kJ/mol)**

- O=C=C([SiH3])CC(F)(F)F: 0.0
- C#C[SiH2]COC(F)(F)F: 93.9
- FC(F)(F)OC=C=C[SiH3]: 135.2